Calculated positions (Å), a relaxed molecule. Atoms in the order of the SMILES, hydrogens last

Positions:
C1 2.937 -1.559 3.696
C2 2.117 -0.895 2.628
C3 1.455 0.306 2.877
C4 0.683 0.912 1.894
C5 0.555 0.343 0.625
C6 -0.253 1.031 -0.387
C7 -0.266 0.766 -1.699
C8 -1.137 1.495 -2.663
S9 -2.341 0.421 -3.430
C10 -3.376 -0.083 -2.090
O11 -3.125 1.217 -4.328
O12 -1.648 -0.738 -3.914
C13 1.209 -0.866 0.378
C14 1.977 -1.470 1.364
H15 3.529 -0.828 4.245
H16 3.615 -2.295 3.268
H17 2.298 -2.072 4.415
H18 1.547 0.775 3.849
H19 0.179 1.846 2.110
H20 -0.876 1.840 -0.017
H21 0.355 -0.015 -2.118
H22 -1.685 2.316 -2.202
H23 -0.584 1.878 -3.522
H24 -2.777 -0.604 -1.349
H25 -4.110 -0.755 -2.529
H26 -3.867 0.789 -1.669
H27 1.113 -1.349 -0.585
H28 2.476 -2.406 1.150

SMILES: Cc1ccc(/C=C/CS(C)(=O)=O)cc1